## Bonds broken and formed (computed, isolated molecules, 298.15 K, bond dissociation enthalpies in kJ/mol, from a machine-learned potential, ±3 kJ/mol)

CC(=O)Oc1cccc(C=CCN(C)C)c1 + S → CN(C)CC=Cc1cccc(S)c1 + CC(=O)O: ΔH -25.1 kJ/mol
  broken: C-O in CC(=O)Oc1cccc(C=CCN(C)C)c1 418.0, S-H in S 380.5
  formed: C-S in CN(C)CC=Cc1cccc(S)c1 366.3, O-H in CC(=O)O 457.3